Conformers of CS(=O)(=O)CS(=O)(=O)c1ccccc1, calculated (gas phase, atoms numbered as in the SMILES, hydrogens last, machine-learned potential, ±0.004 eV)

conformer: shape | relative energy (eV)
1: C1-S2-C5-S6 70°; S2-C5-S6-O7 -171°; C5-S6-C9-C10 83° | 0.000
2: C1-S2-C5-S6 -36°; S2-C5-S6-O7 -51°; C5-S6-C9-C10 90° | 0.126
3: C1-S2-C5-S6 -85°; S2-C5-S6-O7 164°; C5-S6-C9-C10 -94° | 0.134
4: C1-S2-C5-S6 162°; S2-C5-S6-O7 159°; C5-S6-C9-C10 -95° | 0.176
5: C1-S2-C5-S6 -173°; S2-C5-S6-O7 -175°; C5-S6-C9-C10 85° | 0.206